## Conformers of CC(C)(C)CSCO (computed, isolated molecules, atoms numbered as in the SMILES, hydrogens last, ±0.4 kJ/mol)

| conformer | shape | energy above the lowest (kJ/mol) |
| --- | --- | --- |
| 1 | C1-C2-C5-S6 61°; C2-C5-S6-C7 -101°; C5-S6-C7-O8 -65°; S6-C7-O8-H22 -52° | 0.0 |
| 2 | C1-C2-C5-S6 57°; C2-C5-S6-C7 165°; C5-S6-C7-O8 -67°; S6-C7-O8-H22 -53° | 2.0 |
| 3 | C1-C2-C5-S6 60°; C2-C5-S6-C7 103°; C5-S6-C7-O8 86°; S6-C7-O8-H22 -49° | 9.9 |
| 4 | C1-C2-C5-S6 -61°; C2-C5-S6-C7 -99°; C5-S6-C7-O8 -66°; S6-C7-O8-H22 169° | 13.4 |
| 5 | C1-C2-C5-S6 -178°; C2-C5-S6-C7 -176°; C5-S6-C7-O8 -68°; S6-C7-O8-H22 171° | 14.6 |